Reaction enthalpies from bond strengths, calculated (isolated molecules, 298.15 K, bond dissociation enthalpies in kcal/mol, machine-learned potential, ±0.4 kcal/mol):

O=C1NCC1Cl + hydrogen chloride (Cl) → chlorine (ClCl) + O=C1CCN1: ΔH 26.2 kcal/mol
  broken: Cl-C in O=C1NCC1Cl 82.1, Cl-H in hydrogen chloride (Cl) 103.0
  formed: Cl-Cl in chlorine (ClCl) 57.8, C-H in O=C1CCN1 101.1